## Geometry and vibrations, computed (isolated molecules, Å, at the energy minimum)

### COC(=O)CNC(=O)[C@H](CBr)NC(C)=O, C8H13BrN2O4

28
COC(=O)CNC(=O)[C@H](CBr)NC(C)=O
N 0.2646 1.0103 1.7223
H 2.4123 -0.9823 1.3800
H 0.9888 1.6244 1.3854
C -1.4224 -1.1472 -1.3775
Br 0.0454 3.9335 0.6625
C -1.4397 0.8440 -0.0335
H -2.2626 3.1307 1.0200
H 1.9211 -0.8915 -3.5887
O -0.2323 -1.0907 2.3889
C 0.6067 -0.2278 2.1526
C 2.0808 -0.4821 2.2898
H -1.2146 -1.0168 0.7231
C 1.4248 -1.8579 -3.5890
O 0.9771 -0.9272 -1.1677
H 2.2472 -1.1455 3.1326
O -1.6103 1.5810 -0.9858
H -1.3344 3.1468 2.5481
N -1.5293 -0.5105 -0.0970
H -1.9818 -0.5798 -2.1173
C 0.0225 -1.2387 -1.8322
C -1.3349 2.8500 1.5053
H -1.7485 0.8517 2.0843
O 0.0942 -1.7291 -3.0725
H -1.8365 -2.1531 -1.3374
H 2.6527 0.4342 2.4164
H 1.3093 -2.2310 -4.5994
H 1.9963 -2.5562 -2.9833
C -1.0965 1.3606 1.3700

Vibrational wavenumbers, cm⁻¹: 18, 34, 49, 54, 80, 86, 94, 121, 134, 147, 165, 191, 224, 247, 277, 319, 324, 370, 412, 469, 530, 563, 578, 592, 625, 646, 680, 715, 759, 787, 852, 909, 937, 991, 1000, 1025, 1042, 1064, 1071, 1135, 1143, 1186, 1219, 1226, 1254, 1261, 1276, 1289, 1292, 1347, 1384, 1404, 1408, 1456, 1465, 1480, 1481, 1495, 1498, 1508, 1551, 1594, 1718, 1762, 1799, 3055, 3057, 3068, 3086, 3115, 3135, 3143, 3151, 3165, 3184, 3188, 3485, 3601
Zero-point energy: 139.0 kcal/mol
Entropy at 298.15 K (vibrations below 60 cm^-1 counted as 60): 563.4 J/(mol K)
Rotational constants (GHz): 0.594, 0.269, 0.233

### COC(=O)CNC(=O)[C@H](CC(C)(C)C)C1CC1, C13H23NO3

40
COC(=O)CNC(=O)[C@H](CC(C)(C)C)C1CC1
C -1.4238 -2.0523 -0.0569
H -0.6826 -3.1313 1.7263
H -3.0569 6.2083 0.9993
H 2.0208 0.3929 -2.0956
H -1.9294 -4.0541 0.7727
H -0.8187 1.0508 1.0847
C -0.2047 -1.1561 -0.1268
H 3.8663 -1.1955 0.7654
H 0.1249 -0.9602 0.8982
C 3.2338 -2.0675 -1.7165
H 4.2702 -1.7397 -1.6236
H 2.2440 -0.9468 1.3960
C -1.7968 3.2670 0.7971
H 3.4550 0.5286 -1.0663
C -2.4078 -1.8962 1.0649
H 0.6231 -1.7853 -1.9811
H 2.9204 -1.9162 -2.7502
C -2.6808 5.3119 1.4772
H -3.4549 -2.0442 0.8508
H -3.4535 4.8411 2.0782
O -1.6718 2.9321 1.9489
C 2.8273 -1.5145 0.6700
O -0.8115 0.2720 -1.9717
H -1.8307 -2.3151 -1.0247
C 2.3322 -1.2906 -0.7582
H -1.8254 5.5396 2.1070
N -0.8840 1.1711 0.0883
H -2.2018 -1.1434 1.8127
C 0.9061 -1.8359 -0.9269
H 3.1970 -3.1374 -1.5047
H 2.7722 -2.5706 0.9402
H 1.8548 0.8047 -0.3879
O -2.2892 4.4423 0.4058
H -2.2986 2.2570 -1.0114
C 2.4159 0.1963 -1.0989
C -1.4190 2.4161 -0.3859
H -0.6977 2.9599 -0.9984
H 0.9151 -2.8928 -0.6458
C -1.4970 -3.0961 1.0164
C -0.6427 0.1501 -0.7686

Vibrational wavenumbers, cm⁻¹: 8, 27, 43, 58, 64, 72, 99, 116, 132, 147, 171, 189, 200, 237, 239, 258, 274, 296, 302, 304, 342, 360, 368, 378, 412, 461, 473, 489, 568, 592, 669, 720, 748, 765, 784, 836, 880, 886, 926, 934, 950, 951, 960, 964, 973, 1011, 1027, 1029, 1045, 1049, 1074, 1077, 1107, 1141, 1144, 1161, 1186, 1200, 1204, 1219, 1222, 1235, 1243, 1248, 1266, 1281, 1293, 1322, 1364, 1390, 1400, 1404, 1413, 1424, 1430, 1474, 1478, 1484, 1486, 1492, 1494, 1498, 1498, 1508, 1514, 1515, 1517, 1525, 1547, 1735, 1795, 3020, 3021, 3024, 3029, 3032, 3054, 3070, 3076, 3088, 3095, 3096, 3100, 3101, 3104, 3113, 3137, 3142, 3154, 3165, 3186, 3224, 3237, 3629
Zero-point energy: 219.7 kcal/mol
Entropy at 298.15 K (vibrations below 60 cm^-1 counted as 60): 606.8 J/(mol K)
Rotational constants (GHz): 0.663, 0.232, 0.198

### COC(=O)CNC(=O)[C@H](CC(F)(F)F)SC, C8H12F3NO3S

28
COC(=O)CNC(=O)[C@H](CC(F)(F)F)SC
C 0.4118 -1.7475 0.6995
S -1.2652 -2.2067 0.1909
N -0.4682 0.3797 1.5293
C 1.6156 -3.7208 -0.3845
O -0.5285 3.8261 0.4677
H -0.5957 5.6167 -0.4556
H -1.1893 2.1302 2.3793
H -0.0689 4.2715 -1.5054
C -0.4427 1.8078 1.6558
C 0.5790 -0.2403 0.9295
H 2.4846 -1.9045 0.2260
H -0.6756 -1.9030 -2.1277
C -0.7622 4.5818 -0.7287
H -1.7811 4.4321 -1.0750
H 1.4759 -1.7753 -1.1939
H -1.3537 -0.1001 1.4841
C 1.5401 -2.2274 -0.2061
H 0.5338 2.1254 2.0133
C -1.3438 -1.4115 -1.4252
O 1.6124 0.3392 0.6471
O -1.0641 1.9684 -0.6768
F 0.7031 -4.1938 -1.2398
F 2.8149 -4.0702 -0.8710
H -1.1232 -0.3484 -1.3487
H -2.3669 -1.5370 -1.7717
C -0.7136 2.5104 0.3386
H 0.5164 -2.2255 1.6762
F 1.4552 -4.3775 0.7727

Vibrational wavenumbers, cm⁻¹: 18, 32, 36, 56, 69, 90, 110, 117, 145, 162, 175, 202, 212, 219, 262, 286, 310, 348, 370, 396, 460, 491, 535, 546, 568, 589, 636, 659, 713, 729, 761, 772, 856, 912, 917, 940, 992, 1001, 1026, 1061, 1083, 1124, 1161, 1176, 1186, 1218, 1236, 1254, 1264, 1276, 1299, 1308, 1336, 1367, 1409, 1421, 1454, 1474, 1481, 1488, 1497, 1498, 1508, 1557, 1742, 1805, 3047, 3063, 3069, 3086, 3094, 3142, 3144, 3147, 3148, 3153, 3186, 3583
Zero-point energy: 131.9 kcal/mol
Entropy at 298.15 K (vibrations below 60 cm^-1 counted as 60): 570.5 J/(mol K)
Rotational constants (GHz): 1.028, 0.209, 0.201

### COC(=O)CNC(=O)[C@H](CO)C(F)(F)F, C7H10F3NO4

25
COC(=O)CNC(=O)[C@H](CO)C(F)(F)F
C -0.8088 3.8397 -1.2943
C -0.6398 -1.3150 1.8477
O -1.8026 -1.0065 1.1129
O 1.7564 -0.0631 0.1123
F 2.1090 -1.5278 2.5835
C -0.5041 1.5288 -1.2800
C 1.6189 -2.4283 1.7356
H 0.0215 -2.7774 0.4209
H -1.8925 3.7661 -1.2805
H -0.2379 -0.4350 2.3516
O -1.1765 1.4443 -0.2790
C 0.4455 -1.9130 0.9326
N 0.0889 -0.8437 -1.2062
H -1.6869 -0.1314 0.7183
F 1.2339 -3.4879 2.4679
C 0.1250 0.3518 -2.0029
H 1.1538 0.6068 -2.2414
F 2.6151 -2.8394 0.9482
H -0.9125 -2.0526 2.5993
H -0.7909 -1.3298 -1.1400
O -0.2421 2.6691 -1.9047
C 0.8627 -0.8617 -0.0769
H -0.4389 3.9429 -0.2786
H -0.4116 0.1931 -2.9364
H -0.4855 4.6698 -1.9100

Vibrational wavenumbers, cm⁻¹: 26, 48, 64, 86, 97, 131, 151, 164, 170, 176, 214, 244, 286, 309, 340, 364, 372, 429, 484, 522, 540, 571, 572, 674, 696, 724, 746, 772, 866, 914, 919, 1013, 1026, 1068, 1074, 1085, 1119, 1160, 1186, 1200, 1220, 1235, 1251, 1283, 1290, 1314, 1340, 1390, 1409, 1444, 1457, 1462, 1484, 1499, 1507, 1518, 1554, 1770, 1783, 3057, 3073, 3087, 3091, 3125, 3151, 3159, 3191, 3607, 3703
Zero-point energy: 117.3 kcal/mol
Entropy at 298.15 K (vibrations below 60 cm^-1 counted as 60): 520.8 J/(mol K)
Rotational constants (GHz): 1.258, 0.308, 0.288

### CO[C@H](CBr)C(=O)NCCl, C5H9BrClNO2

19
CO[C@H](CBr)C(=O)NCCl
H 1.2599 -2.3169 -1.5571
C 0.3161 -0.6649 0.4090
H 2.5182 -1.6830 -0.4621
N -0.5106 1.5800 -0.0408
H 2.3526 -1.0354 -2.1084
Cl -0.0408 4.0100 1.0040
C -1.1589 2.7982 0.2698
H -1.5552 3.2640 -0.6237
H 0.0742 1.4978 -0.8550
H 0.0101 -2.8138 0.2894
C -0.5023 0.5475 0.8375
C -0.5620 -1.9038 0.4333
H -1.9324 2.6114 1.0041
C 1.8095 -1.4246 -1.2534
O -1.1000 0.5412 1.8950
H 1.0796 -0.8063 1.1869
Br -1.8898 -1.8602 -0.9779
O 0.9311 -0.4011 -0.8257
H -1.0991 -1.9399 1.3749

Vibrational wavenumbers, cm⁻¹: 30, 44, 64, 74, 98, 146, 177, 230, 287, 320, 336, 420, 492, 517, 580, 621, 643, 719, 782, 839, 911, 971, 1045, 1062, 1137, 1158, 1185, 1190, 1248, 1252, 1269, 1286, 1340, 1346, 1378, 1465, 1482, 1486, 1503, 1522, 1566, 1767, 2984, 3014, 3084, 3115, 3125, 3153, 3184, 3201, 3634
Zero-point energy: 92.2 kcal/mol
Entropy at 298.15 K (vibrations below 60 cm^-1 counted as 60): 464.0 J/(mol K)
Rotational constants (GHz): 1.351, 0.377, 0.338

### CO[C@H](CC1CC1)C(=O)NCC(C)=O, C10H17NO3

31
CO[C@H](CC1CC1)C(=O)NCC(C)=O
N 0.0238 -1.0910 -0.0956
C -2.4242 -0.4636 1.8628
H -2.4930 -0.4300 2.9530
H -0.0207 -2.9631 -4.2377
O -1.0139 -1.3983 -2.5170
C 0.8749 2.0620 0.3934
H 1.5596 1.4250 -0.1523
H 1.7327 3.8581 -0.6013
C -0.0405 -2.0842 -2.2964
C 0.6937 -1.9986 -0.9776
H 1.7245 -1.6820 -1.1672
C -0.2024 0.2994 1.8803
H -0.2256 2.5370 -1.4799
C -0.1863 2.7428 -0.4211
H 1.5744 -2.9024 -3.4414
H 0.8016 4.2122 0.9216
H -0.2396 -0.0295 2.9237
C 0.5443 -0.7841 1.1083
C 0.5730 1.6109 1.7978
H -2.1310 -1.4713 1.5574
H -0.0183 2.3718 2.3109
H -0.7610 -0.5671 -0.4519
H 0.7663 -2.9972 -0.5389
O -1.5116 0.5087 1.3887
H 0.3826 -4.0777 -2.9129
O 1.5620 -1.2951 1.5506
H -3.3929 -0.2282 1.4323
H -1.1459 2.8880 0.0508
C 0.5070 -3.0642 -3.2951
C 0.9830 3.5316 0.1026
H 1.5033 1.4800 2.3523

Vibrational wavenumbers, cm⁻¹: 9, 29, 41, 62, 79, 85, 93, 118, 134, 173, 191, 244, 256, 271, 278, 351, 373, 407, 462, 516, 563, 597, 610, 671, 768, 786, 794, 833, 850, 864, 907, 918, 955, 957, 1010, 1047, 1050, 1070, 1076, 1092, 1137, 1142, 1175, 1176, 1188, 1202, 1210, 1226, 1233, 1249, 1256, 1284, 1325, 1353, 1372, 1388, 1411, 1436, 1471, 1473, 1477, 1483, 1486, 1493, 1502, 1516, 1521, 1550, 1735, 1781, 3007, 3022, 3026, 3046, 3048, 3055, 3069, 3096, 3119, 3143, 3144, 3149, 3154, 3168, 3230, 3244, 3596
Zero-point energy: 166.1 kcal/mol
Entropy at 298.15 K (vibrations below 60 cm^-1 counted as 60): 541.2 J/(mol K)
Rotational constants (GHz): 0.855, 0.423, 0.378